Enthalpies of homolysis of CCC(Br)CC(C)=O, computed (gas phase, 298.15 K, machine-learned potential, ±0.02 eV)

bond: radicals formed; enthalpy of homolysis (eV)
C-H: [CH2]CC(Br)CC(C)=O + [H]; 4.412
C-H: CC[C](Br)CC(C)=O + [H]; 4.226
C-H: [CH2]C(=O)CC(Br)CC + [H]; 4.182
C-H: C[CH]C(Br)CC(C)=O + [H]; 4.163
C-H: CCC(Br)[CH]C(C)=O + [H]; 3.976
C-C: [CH2]C + CC(=O)C[CH]Br; 3.879
C-C: [CH3] + [CH2]C(Br)CC(C)=O; 3.830
C-C: CCC(Br)C[C]=O + [CH3]; 3.688
C-C: CC[CH]Br + [CH2]C(C)=O; 3.629
C-C: [CH2]C(Br)CC + C[C]=O; 3.530
C-Br: CC[CH]CC(C)=O + [Br]; 3.117